Bond strengths, calculated (gas phase, 298.15 K, from a machine-learned potential, ±0.5 kcal/mol)

C=CC=C(C1CC1)[Si](C)(C)C

| bond | radicals formed | bond dissociation enthalpy (kcal/mol) |
| --- | --- | --- |
| C-C | [CH]=C + [CH]=C(C1CC1)[Si](C)(C)C | 111.0 |
| C-C | C=CC=[C][Si](C)(C)C + [CH]1CC1 | 100.5 |
| C-Si | C=CC=[C]C1CC1 + C[Si](C)C | 96.4 |
| C-Si | C=CC=C(C1CC1)[Si](C)C + [CH3] | 89.9 |
| C-H | [CH]=CC=C(C1CC1)[Si](C)(C)C + [H] | 112.0 |
| C-H | C=[C]C=C(C1CC1)[Si](C)(C)C + [H] | 98.0 |
| C-H | C=C[C]=C(C1CC1)[Si](C)(C)C + [H] | 96.5 |
| C-H | C=CC=C([C]1CC1)[Si](C)(C)C + [H] | 88.5 |
| C-H | C=CC=C(C1[CH]C1)[Si](C)(C)C + [H] | 108.3 |
| C-H | [CH2][Si](C)(C)C(=CC=C)C1CC1 + [H] | 100.7 |

C=CC=C(c1ccncc1)C1CC1

| bond | radicals formed | bond dissociation enthalpy (kcal/mol) |
| --- | --- | --- |
| C-C | [CH]=C + [CH]=C(c1ccncc1)C1CC1 | 116.0 |
| C-C | C=CC=[C]C1CC1 + [c]1ccncc1 | 111.8 |
| C-C | C=CC=[C]c1ccncc1 + [CH]1CC1 | 103.8 |
| C-H | [CH]=CC=C(c1ccncc1)C1CC1 + [H] | 112.5 |
| C-H | C=[C]C=C(c1ccncc1)C1CC1 + [H] | 96.2 |
| C-H | C=C[C]=C(c1ccncc1)C1CC1 + [H] | 100.7 |
| C-H | C=CC=C(c1[c]cncc1)C1CC1 + [H] | 112.3 |
| C-H | C=CC=C(c1c[c]ncc1)C1CC1 + [H] | 107.3 |
| C-H | C=CC=C([C]1CC1)c1ccncc1 + [H] | 90.6 |
| C-H | C=CC=C(c1ccncc1)C1[CH]C1 + [H] | 109.3 |

C=CCC(=CO)C1CC1

| bond | radicals formed | bond dissociation enthalpy (kcal/mol) |
| --- | --- | --- |
| C-C | [CH]=C + [CH2]C(=CO)C1CC1 | 85.8 |
| C-C | [CH2]C=C + OC=[C]C1CC1 | 85.0 |
| C-O | [CH]=C(CC=C)C1CC1 + [OH] | 110.5 |
| C-C | C=CC[C]=CO + [CH]1CC1 | 111.2 |
| C-H | [CH]=CCC(=CO)C1CC1 + [H] | 111.5 |
| C-H | C=[C]CC(=CO)C1CC1 + [H] | 108.1 |
| C-H | C=C[CH]C(=CO)C1CC1 + [H] | 77.6 |
| C-H | C=CCC(=[C]O)C1CC1 + [H] | 111.1 |
| O-H | C=CCC(=C[O])C1CC1 + [H] | 79.7 |
| C-H | C=CCC(=CO)[C]1CC1 + [H] | 94.0 |
| C-H | C=CCC(=CO)C1[CH]C1 + [H] | 107.8 |